Vibrations of O=C(CC(F)(F)F)B(O)O, C3H4BF3O3, calculated (gas phase, harmonic)

Vibrational wavenumbers, cm⁻¹: 38, 53, 65, 130, 168, 286, 318, 365, 391, 447, 519, 541, 569, 590, 631, 665, 697, 786, 865, 950, 1017, 1040, 1072, 1165, 1191, 1282, 1310, 1357, 1408, 1468, 1496, 1721, 3087, 3157, 3802, 3852
Zero-point energy: 55.0 kcal/mol
Entropy at 298.15 K (vibrations below 60 cm^-1 counted as 60): 415.6 J/(mol K)
Rotational constants (GHz): 2.273, 0.859, 0.736